Geometry of C=C[C@@H](S/C=C\B(O)O)c1ccc(Cl)cc1, C11H12BClO2S (computed, gas phase, Å, at the energy minimum)

28
C11H12BClO2S
C 0.934 0.822 3.394
C 1.235 0.780 2.098
C 0.332 0.182 1.061
S -0.316 1.587 0.073
C -1.260 0.732 -1.141
C -2.476 1.120 -1.557
B -3.378 2.264 -0.984
O -3.122 2.972 0.150
O -4.524 2.531 -1.673
C 1.041 -0.836 0.204
C 2.094 -0.469 -0.635
C 2.762 -1.419 -1.394
C 2.368 -2.751 -1.315
Cl 3.196 -3.939 -2.261
C 1.320 -3.138 -0.495
C 0.661 -2.174 0.261
H 0.001 0.420 3.767
H 1.612 1.258 4.112
H 2.172 1.191 1.739
H -0.519 -0.289 1.553
H -0.748 -0.111 -1.591
H -2.887 0.548 -2.382
H -2.295 2.707 0.569
H -5.031 3.228 -1.251
H 2.383 0.571 -0.710
H 3.576 -1.138 -2.045
H 1.025 -4.176 -0.451
H -0.158 -2.471 0.903

Rotational constants (GHz): 0.683, 0.193, 0.162